Proton affinities, computed (isolated molecules, 298.15 K, from a machine-learned potential, ±0.4 kcal/mol)

**CC(=O)C(N)=O**

| ion formed | atom | proton affinity (kcal/mol) |
| --- | --- | --- |
| CC(=O)C(N)=[OH+] | O | 199.0 |
| CC(=[OH+])C(N)=O | O | 188.7 |

**CC(=O)CB(O)O**

| ion formed | atom | proton affinity (kcal/mol) |
| --- | --- | --- |
| CC(=[OH+])CB(O)O | O | 203.6 |

**CC(=O)CC(=O)C#N**

| ion formed | atom | proton affinity (kcal/mol) |
| --- | --- | --- |
| CC(=[OH+])CC(=O)C#N | O | 190.8 |

**CC(=O)CC(=O)S**

| ion formed | atom | proton affinity (kcal/mol) |
| --- | --- | --- |
| CC(=O)CC(=[OH+])S | O | 204.1 |
| CC(=[OH+])CC(=O)S | O | 204.0 |

**CC(=O)CC(N)=O**

| ion formed | atom | proton affinity (kcal/mol) |
| --- | --- | --- |
| CC(=O)CC(N)=[OH+] | O | 214.1 |

**CC(=O)CN**

| ion formed | atom | proton affinity (kcal/mol) |
| --- | --- | --- |
| CC(=O)C[NH3+] | N | 217.4 |

**CC(=O)Cl (acetyl chloride)**

| ion formed | atom | proton affinity (kcal/mol) |
| --- | --- | --- |
| CC(=[OH+])Cl | O | 176.8 |

**CC(=O)NC(=O)CCl**

| ion formed | atom | proton affinity (kcal/mol) |
| --- | --- | --- |
| CC(=[OH+])NC(=O)CCl | O | 205.2 |
| CC(=O)NC(=[OH+])CCl | O | 204.6 |